## Geometry and vibrations (computed, isolated molecules, Å, at the energy minimum)

### O=C(Cc1ccc([N+](=O)[O-])cc1)C[C@@H](O)[C@H]1CO1, C12H13NO5

31
O=C(Cc1ccc([N+](=O)[O-])cc1)C[C@@H](O)[C@H]1CO1
C 1.94 -1.28 0.69
C -1.32 0.94 1.05
H 3.74 -0.91 -1.92
O 2.40 1.31 -2.04
C 1.34 -0.41 1.77
H 0.77 2.37 -1.19
H 0.89 -0.11 -1.60
H -0.21 -0.30 3.23
N -3.76 0.80 -1.76
H -1.50 -2.42 0.61
O 1.89 0.58 2.18
C 2.68 -0.47 -0.36
H -0.07 -1.90 2.45
H 3.42 0.17 0.12
H -2.43 2.39 -0.11
O -4.29 -0.08 -2.43
H 2.28 2.26 -0.14
C -0.03 -0.82 2.29
C -1.06 -0.42 1.25
O 3.31 -1.41 -1.22
H -0.82 1.68 1.66
C -2.21 1.35 0.06
C 1.67 1.83 -0.92
O -3.95 2.00 -1.90
C 1.74 0.39 -1.15
H -3.09 -1.70 -1.16
C -1.69 -1.37 0.45
C -2.83 0.38 -0.72
C -2.59 -0.98 -0.54
H 1.17 -1.89 0.21
H 2.64 -1.96 1.16

Vibrational wavenumbers, cm⁻¹: 13, 23, 34, 58, 59, 72, 86, 130, 164, 212, 223, 280, 300, 323, 331, 361, 383, 393, 418, 480, 506, 526, 529, 569, 612, 640, 667, 708, 763, 796, 821, 853, 858, 870, 873, 887, 919, 949, 971, 986, 1000, 1036, 1056, 1078, 1100, 1114, 1122, 1130, 1134, 1162, 1172, 1198, 1212, 1224, 1244, 1267, 1286, 1298, 1334, 1341, 1346, 1368, 1386, 1424, 1448, 1466, 1477, 1481, 1534, 1535, 1588, 1648, 1655, 1769, 3046, 3049, 3064, 3098, 3116, 3123, 3131, 3186, 3187, 3216, 3233, 3235, 3816
Zero-point energy: 151.2 kcal/mol
Entropy at 298.15 K (vibrations below 60 cm^-1 counted as 60): 554.5 J/(mol K)
Rotational constants (GHz): 0.645, 0.257, 0.225

### CC(=O)c1ccc2ccc(C(=O)O)cc2n1, C12H9NO3

25
CC(=O)c1ccc2ccc(C(=O)O)cc2n1
C -1.82 1.78 -0.28
H -1.56 4.94 -0.48
H 3.83 -0.18 -0.56
N 1.16 -0.27 0.11
O -3.37 3.57 -0.54
C -2.23 3.20 -0.41
C -0.79 -2.29 0.10
C -0.50 1.41 -0.14
H -1.55 -3.06 0.09
H -3.87 1.13 -0.40
O -1.18 4.05 -0.38
C -2.84 0.80 -0.29
C 1.48 -1.54 0.23
H 0.29 2.15 -0.13
O 3.27 -3.03 0.49
C -2.53 -0.52 -0.17
C -1.18 -0.93 -0.03
H 4.92 -1.13 0.48
H 3.68 -0.04 1.17
C 3.91 -0.74 0.37
C 0.53 -2.59 0.23
C -0.16 0.05 -0.02
C 2.94 -1.87 0.38
H -3.31 -1.28 -0.18
H 0.89 -3.61 0.33

Vibrational wavenumbers, cm⁻¹: 45, 49, 88, 100, 115, 133, 196, 238, 246, 303, 345, 361, 406, 469, 474, 494, 518, 571, 586, 605, 622, 633, 673, 688, 742, 773, 788, 804, 836, 881, 941, 956, 966, 970, 998, 1010, 1045, 1093, 1112, 1147, 1157, 1196, 1225, 1272, 1297, 1336, 1366, 1396, 1402, 1421, 1458, 1466, 1474, 1484, 1550, 1605, 1643, 1668, 1755, 1798, 3059, 3131, 3172, 3184, 3186, 3218, 3225, 3225, 3779
Zero-point energy: 117.5 kcal/mol
Entropy at 298.15 K (vibrations below 60 cm^-1 counted as 60): 482.7 J/(mol K)
Rotational constants (GHz): 1.263, 0.280, 0.229

### CO[C@@H](CO)CC1CCC1, C8H16O2

26
CO[C@@H](CO)CC1CCC1
H -0.18 -1.47 -0.36
H 0.84 1.25 -1.22
O -2.17 -1.28 0.15
H -2.39 -2.12 -1.93
H -2.86 -2.39 1.69
H 2.44 -0.50 -0.46
H -1.28 -2.91 1.07
H 1.07 2.26 1.64
H -0.58 0.41 1.34
C -1.33 -0.53 -1.89
C 0.80 1.05 -0.15
H -1.33 1.33 0.05
C 2.03 0.20 0.26
C -0.99 -0.73 -0.43
H -2.13 0.22 -1.96
H 1.83 -0.33 1.20
C 1.43 2.23 0.61
H 1.33 3.23 0.18
H -1.42 -1.45 2.09
C -1.91 -2.05 1.31
C -0.58 0.57 0.26
H -0.47 -0.16 -2.44
C 2.79 1.52 0.51
O -1.72 -1.74 -2.50
H 3.46 1.57 1.37
H 3.33 1.83 -0.38

Vibrational wavenumbers, cm⁻¹: 29, 66, 94, 99, 147, 165, 181, 261, 284, 329, 360, 448, 454, 497, 558, 639, 776, 791, 828, 864, 910, 938, 958, 983, 1008, 1035, 1084, 1093, 1125, 1132, 1143, 1179, 1189, 1203, 1205, 1228, 1257, 1261, 1265, 1274, 1277, 1296, 1321, 1356, 1383, 1392, 1416, 1449, 1482, 1483, 1488, 1492, 1505, 1506, 1518, 1518, 2990, 3005, 3010, 3026, 3044, 3048, 3055, 3064, 3069, 3074, 3111, 3114, 3115, 3132, 3139, 3809
Zero-point energy: 147.3 kcal/mol
Entropy at 298.15 K (vibrations below 60 cm^-1 counted as 60): 441.3 J/(mol K)
Rotational constants (GHz): 2.146, 0.677, 0.592

### C=C[C@@H](S)O/C=C\Cl, C5H7ClOS

15
C=C[C@@H](S)O/C=C\Cl
H -0.49 -1.39 -0.71
O 0.19 0.58 -0.80
C -0.48 0.39 1.93
C 0.76 0.13 1.53
C -0.73 -0.38 -1.03
H 2.68 -0.74 -1.45
C 1.23 0.27 0.12
S 2.18 -1.23 -0.31
H -0.75 0.29 2.97
H 1.91 1.12 0.04
H -1.25 0.72 1.24
C -1.87 -0.13 -1.67
H 1.51 -0.18 2.24
Cl -2.30 1.45 -2.21
H -2.58 -0.91 -1.89

Vibrational wavenumbers, cm⁻¹: 21, 100, 121, 141, 184, 259, 286, 313, 418, 466, 557, 604, 714, 728, 786, 799, 871, 894, 960, 977, 1016, 1027, 1081, 1173, 1238, 1265, 1320, 1361, 1397, 1454, 1689, 1701, 2705, 3102, 3160, 3176, 3202, 3252, 3256
Zero-point energy: 68.3 kcal/mol
Entropy at 298.15 K (vibrations below 60 cm^-1 counted as 60): 402.1 J/(mol K)
Rotational constants (GHz): 2.484, 0.744, 0.632